**Geometry (computed, gas phase, Å, at the energy minimum)**

22
C9H10N2S
H 2.667 2.220 -1.765
N 0.696 0.680 -2.792
C -0.731 0.069 1.628
N -0.986 -0.322 -0.567
S -2.866 -1.638 0.904
H 3.063 2.683 0.616
C -2.036 -3.238 1.084
H -0.907 0.050 2.689
H 1.316 1.169 -3.419
H -1.392 -3.229 1.959
C 0.108 0.497 -0.444
C -1.484 -0.596 0.693
H 1.556 1.796 2.363
C 0.300 0.768 0.924
C 2.220 2.066 0.341
C 1.382 1.574 1.320
C 0.936 1.019 -1.445
C 1.998 1.799 -1.025
H -1.459 -3.478 0.195
H -1.303 -0.771 -1.406
H -0.258 0.861 -3.070
H -2.821 -3.980 1.215
SMILES: CSc1cc2cccc(N)c2[nH]1

27
C11H12N2OS
H -0.875 -2.896 0.665
C 1.422 3.660 1.180
C -0.382 -1.314 -0.536
H -0.358 0.255 -4.135
H 2.205 3.573 0.433
H 1.566 4.571 1.757
C -0.415 -2.102 -1.678
H -0.787 -3.480 2.724
H 0.745 -2.909 3.414
H -0.438 -2.202 -3.819
C -0.228 -2.602 3.036
C -0.252 2.064 -1.827
C -0.358 -0.174 -3.144
O 0.559 -0.537 2.153
C -0.406 -1.543 -2.964
H -0.757 -2.108 3.847
N -0.488 -1.969 0.716
N -0.332 1.095 0.197
C -0.311 0.647 -2.010
C -0.009 -1.597 1.933
C -0.329 0.074 -0.713
S -0.195 3.813 0.380
H -0.109 0.936 1.169
H -0.214 2.823 -2.589
H 1.446 2.806 1.853
H -0.453 -3.179 -1.567
C -0.244 2.294 -0.476
SMILES: CSc1cc2cccc(NC(C)=O)c2[nH]1

21
C9H9NOS
H -1.486 0.422 -1.499
O 0.939 0.993 -2.675
H -0.688 -1.572 2.112
H -3.175 1.826 0.720
N -0.971 0.038 -0.729
C 2.686 0.089 -1.237
H -4.586 1.130 1.539
C 3.024 -0.591 -0.047
H 3.469 0.414 -1.912
C 1.368 0.344 -1.551
C 0.710 -0.773 0.533
C 2.059 -1.024 0.839
C -1.534 -0.556 0.384
H 4.068 -0.771 0.165
C -0.534 -1.061 1.178
C 0.389 -0.090 -0.656
H 1.700 1.210 -3.217
C -3.515 1.029 1.376
H 2.335 -1.544 1.744
H -2.994 1.077 2.328
S -3.262 -0.591 0.606
SMILES: CSc1cc2cccc(O)c2[nH]1

26
C10H11NO2S2
C -1.318 -0.764 -1.983
C -0.527 1.876 0.386
C -1.375 1.448 -0.603
H -1.877 5.198 1.025
H -1.629 4.361 -0.521
H 1.088 -3.131 -1.519
S -0.483 3.339 1.326
C -0.600 -1.939 -2.156
H 1.109 -3.476 1.630
O 2.814 -0.460 1.153
C -1.831 4.228 0.539
H -0.907 -2.649 -2.909
N 0.435 0.916 0.624
H 0.821 -1.911 2.460
S 2.301 -1.704 0.638
C 0.524 -2.222 -1.371
C -0.904 0.160 -1.019
H -2.227 1.979 -0.988
H 1.269 1.018 1.180
H -2.773 3.705 0.684
C 0.943 -1.323 -0.398
O 3.169 -2.620 -0.036
H 2.369 -2.777 2.691
H -2.185 -0.560 -2.597
C 0.233 -0.133 -0.232
C 1.561 -2.559 1.996
SMILES: CSc1cc2cccc(S(C)(=O)=O)c2[nH]1

20
C9H9NS
N 1.135 0.749 0.762
H 1.532 1.307 -3.809
C 1.542 1.184 -1.678
C 1.036 0.905 -2.937
H 2.424 1.797 -1.552
C 0.185 0.044 1.469
H -1.653 -1.037 -2.144
C -0.772 -0.425 -2.008
S 0.293 0.022 3.208
H -1.172 -1.100 4.654
H -2.043 -0.541 3.212
H 1.888 1.267 1.173
H -0.476 -0.090 -4.097
H -1.549 -1.140 0.859
C -0.284 -0.158 -0.724
C -0.703 -0.530 0.597
C 0.869 0.644 -0.585
C -0.109 0.108 -3.100
H -1.010 -1.995 3.129
C -1.131 -1.010 3.572
SMILES: CSc1cc2ccccc2[nH]1

32
C13H17NS
H -2.300 2.811 1.609
H -0.069 -0.532 -4.520
C 1.784 -2.320 -2.317
C -1.338 0.745 3.103
H -0.562 0.250 3.687
C -0.778 1.285 1.791
C 0.339 2.289 2.097
C -1.898 1.988 1.017
C 0.109 0.392 -3.976
H 1.150 1.808 2.642
H -0.050 3.108 2.703
N 0.320 0.392 -0.277
H -2.142 0.031 2.921
H -1.536 2.401 0.075
C 1.519 -3.360 -1.411
H 1.825 -4.365 -1.665
H 0.681 -3.934 0.480
H -0.494 -1.678 2.126
H 0.754 2.719 1.184
H -1.740 1.567 3.696
C -0.226 0.153 0.971
H 2.287 -2.528 -3.251
C -0.142 -1.190 1.235
C 1.411 -1.013 -2.034
H 0.478 1.289 -0.698
H -0.690 0.559 -3.258
H 0.148 1.225 -4.675
C 0.777 -0.782 -0.811
H -2.707 1.294 0.793
S 1.715 0.327 -3.143
C 0.878 -3.121 -0.206
C 0.498 -1.812 0.112
SMILES: CSc1cccc2cc(C(C)(C)C)[nH]c12